Calculated vibrations (isolated molecules, harmonic)

C[C@H]1CCC=C[C@@H]1[S@](C)=O, C8H14OS:

Vibrational wavenumbers, cm⁻¹: 51, 76, 161, 171, 193, 228, 245, 276, 293, 354, 362, 394, 457, 523, 561, 675, 702, 757, 796, 818, 888, 914, 946, 952, 969, 984, 1001, 1022, 1049, 1084, 1105, 1122, 1157, 1169, 1217, 1231, 1269, 1325, 1329, 1353, 1373, 1379, 1394, 1414, 1432, 1454, 1474, 1482, 1496, 1505, 1514, 1697, 3022, 3026, 3030, 3035, 3042, 3046, 3071, 3087, 3110, 3116, 3150, 3158, 3164, 3200
Zero-point energy: 545 kJ/mol
Entropy at 298.15 K (vibrations below 60 cm^-1 counted as 60): 424.3 J/(mol K)
Rotational constants (GHz): 1.879, 0.878, 0.723

C[C@H]1CCC=C[C@@H]1[S@@](C)=O, C8H14OS:

Vibrational wavenumbers, cm⁻¹: 50, 85, 159, 176, 212, 218, 237, 269, 313, 347, 360, 417, 431, 527, 562, 671, 699, 763, 788, 828, 884, 915, 943, 949, 971, 982, 1002, 1021, 1053, 1086, 1104, 1122, 1149, 1167, 1213, 1233, 1268, 1327, 1336, 1357, 1373, 1381, 1402, 1417, 1434, 1458, 1474, 1479, 1496, 1506, 1513, 1692, 3020, 3034, 3036, 3039, 3044, 3058, 3068, 3088, 3111, 3114, 3150, 3155, 3160, 3179
Zero-point energy: 545 kJ/mol
Entropy at 298.15 K (vibrations below 60 cm^-1 counted as 60): 422.8 J/(mol K)
Rotational constants (GHz): 1.858, 0.881, 0.753